Distorted molecules: computed positions (bohr) and forces (hartree/bohr, ±0.00018); atoms in the order of the SMILES, hydrogens last

**C/C(=C\C1CCC1)[C@H]1CO1**

Energy above the relaxed shape: 0.2293 hartree

Positions:
C1 1.553 3.986 0.785
C2 0.299 1.865 1.916
C3 -0.074 -0.284 0.479
C4 0.728 -0.956 -1.775
C5 -1.208 -1.946 -3.957
C6 0.545 -3.529 -5.002
C7 2.288 -3.538 -2.717
C8 -0.453 1.810 4.484
C9 -3.058 1.906 5.332
O10 -1.777 -0.247 5.838
H11 3.041 4.700 2.101
H12 0.253 5.447 0.993
H13 1.981 3.853 -0.703
H14 -0.953 -2.069 1.736
H15 1.324 0.955 -3.160
H16 -2.234 -0.569 -5.004
H17 -2.783 -3.237 -2.797
H18 1.347 -2.462 -6.531
H19 0.005 -5.560 -5.650
H20 4.261 -3.043 -3.058
H21 1.954 -4.787 -1.320
H22 0.907 2.669 5.971
H23 -4.357 1.645 3.945
H24 -3.781 2.907 7.314

Forces:
C1 -0.0791 0.0652 0.3967
C2 -0.0017 -0.0937 -0.0597
C3 -0.0494 -0.0136 0.1825
C4 0.0350 0.0158 -0.2173
C5 -0.1246 0.0073 0.1268
C6 0.0690 -0.1012 -0.0580
C7 0.0073 0.0968 -0.0226
C8 0.0167 0.0328 0.0953
C9 -0.0207 0.0529 0.0928
O10 0.0398 -0.0365 -0.0225
H11 0.0000 -0.0096 -0.0151
H12 -0.0252 0.0364 -0.0054
H13 0.1142 -0.0398 -0.3729
H14 0.0187 0.0477 -0.0331
H15 0.0050 -0.0495 0.0449
H16 -0.0061 0.0099 -0.0093
H17 0.0321 0.0345 -0.0270
H18 0.0182 -0.0076 -0.0139
H19 0.0052 0.0393 0.0040
H20 -0.0013 -0.0117 0.0041
H21 -0.0077 -0.0520 0.0399
H22 -0.0188 -0.0101 -0.0332
H23 -0.0455 0.0023 -0.0379
H24 0.0190 -0.0156 -0.0591

Bond to hydrogen, length, relaxed length, force on H away from its neighbour:
C1–H11 2.111 2.062 -0.0127
C1–H12 1.967 2.064 0.0431
C1–H13 1.554 2.051 0.3919
C3–H14 2.353 2.051 -0.0608
C4–H15 2.434 2.058 -0.0632
C5–H16 2.011 2.055 0.0147
C5–H17 2.344 2.061 -0.0539
C6–H18 2.030 2.057 0.0137
C6–H19 2.199 2.055 -0.0387
C7–H20 2.063 2.056 -0.0047
C7–H21 1.903 2.059 0.0648
C8–H22 2.191 2.053 -0.0382
C9–H23 1.918 2.046 0.0579
C9–H24 2.335 2.045 -0.0627

**CC[C@H]1CC[C@@H](COC)C1**

Energy above the relaxed shape: 0.2353 hartree

Positions:
C1 -4.853 4.934 -1.207
C2 -4.245 2.169 -0.193
C3 -1.903 0.921 -1.504
C4 0.656 2.093 -1.231
C5 2.188 0.618 -2.268
C6 1.559 -2.101 -1.543
C7 2.805 -3.215 0.520
O8 2.920 -1.753 2.638
C9 4.126 -3.062 4.713
C10 -1.521 -1.846 -0.872
H11 -5.251 4.596 -3.349
H12 -6.563 5.713 -0.315
H13 -3.518 6.081 -0.899
H14 -5.806 0.739 -0.447
H15 -3.953 2.041 1.632
H16 -2.575 0.988 -3.766
H17 0.611 2.614 0.736
H18 0.374 4.126 -2.173
H19 2.598 0.627 -3.946
H20 4.152 0.800 -1.512
H21 1.687 -3.335 -3.056
H22 2.048 -5.191 1.061
H23 4.609 -3.924 0.264
H24 6.278 -3.375 4.144
H25 4.567 -1.610 6.206
H26 3.142 -4.813 5.733
H27 -2.715 -2.967 -1.507
H28 -1.567 -1.754 1.187

Forces:
C1 -0.1185 -0.1310 -0.0440
C2 -0.0081 -0.0061 -0.0973
C3 -0.0768 0.0017 -0.0781
C4 -0.2166 0.2356 0.0745
C5 0.2020 -0.1783 0.0941
C6 -0.0953 0.0205 -0.0141
C7 0.0058 -0.0814 0.0552
O8 -0.0040 0.0070 0.0605
C9 0.0446 0.0153 0.0139
C10 0.1503 0.1288 0.0759
H11 0.0083 0.0161 0.0374
H12 0.0033 -0.0062 -0.0051
H13 0.1093 0.0873 0.0182
H14 0.0073 0.0224 -0.0069
H15 0.0180 0.0069 0.1006
H16 0.0230 -0.0010 0.0486
H17 0.0234 -0.0073 0.0146
H18 0.0149 -0.0370 0.0154
H19 0.0203 0.0125 -0.1906
H20 -0.0039 0.0057 0.0007
H21 0.0067 -0.0231 -0.0349
H22 -0.0136 0.0245 -0.0087
H23 0.0529 -0.0007 -0.0266
H24 -0.0453 -0.0139 0.0045
H25 -0.0203 -0.0114 -0.0119
H26 0.0170 0.0361 -0.0354
H27 -0.1030 -0.1084 -0.0653
H28 -0.0018 -0.0145 0.0047

Bond to hydrogen, length, relaxed length, force on H away from its neighbour:
C1–H11 2.205 2.062 -0.0403
C1–H12 2.080 2.058 -0.0072
C1–H13 1.787 2.058 0.1408
C2–H14 2.132 2.066 -0.0195
C2–H15 1.853 2.067 0.1015
C3–H16 2.361 2.074 -0.0531
C4–H17 2.035 2.065 0.0117
C4–H18 2.258 2.060 -0.0416
C5–H19 1.727 2.061 0.1900
C5–H20 2.112 2.059 -0.0029
C6–H21 1.957 2.063 0.0420
C7–H22 2.184 2.077 -0.0196
C7–H23 1.955 2.075 0.0525
C9–H24 2.248 2.069 -0.0426
C9–H25 2.129 2.052 -0.0203
C9–H26 2.253 2.069 -0.0515
C10–H27 1.757 2.061 0.1628
C10–H28 2.062 2.065 0.0041